**Reaction thermochemistry, computed (gas phase, 298.15 K, ±0.5 kcal/mol)**

reaction: type, reaction enthalpy (kcal/mol)
O=C1CCC1Cl + chlorine (ClCl) = O=C1C(Cl)CC1Cl + hydrogen chloride (Cl): chlorination of a saturated carbon, -26.3
O=C1CCC1Cl + hydrogen ([H][H]) = OC1CCC1Cl: hydrogenation of the C=O bond, -17.7
O=C1CCC1Cl + hydrogen cyanide (C#N) = N#CC1(O)CCC1Cl: addition of hydrogen cyanide to the carbonyl group, -13.1
O=C1CCC1Cl + chlorine (ClCl) = O=C1CC(Cl)C1Cl + hydrogen chloride (Cl): chlorination of a saturated carbon, -28.2